Computed positions (Å), molecules relaxed and distorted. Atoms in the order of the SMILES, hydrogens last

Cc1cc(CO)on1

Relaxed:
15
positions
C -2.456 0.951 0.851
C -1.258 0.263 0.296
C 0.115 0.471 0.617
C 0.772 -0.405 -0.177
C 2.206 -0.738 -0.401
O 2.619 -0.463 -1.727
O -0.106 -1.099 -0.922
N -1.399 -0.662 -0.619
H -2.528 0.789 1.926
H -3.355 0.566 0.376
H -2.395 2.023 0.677
H 0.537 1.167 1.320
H 2.379 -1.788 -0.146
H 2.819 -0.123 0.253
H 2.046 -0.951 -2.321

906 meV higher:
15
positions
C -2.476 0.941 0.901
C -1.224 0.270 0.378
C 0.110 0.507 0.628
C 0.800 -0.369 -0.161
C 2.206 -0.778 -0.350
O 2.687 -0.409 -1.695
O -0.042 -1.161 -0.967
N -1.404 -0.688 -0.612
H -2.575 0.807 1.895
H -3.368 0.544 0.329
H -2.432 2.026 0.611
H 0.587 1.215 1.327
H 2.369 -1.827 -0.163
H 2.804 -0.109 0.238
H 2.014 -0.924 -2.239

CC(=O)Nc1cccc(/C=C\CF)c1

Relaxed:
26
positions
C 2.175 2.470 2.464
C 1.554 1.425 1.568
O 2.226 0.738 0.824
N 0.188 1.349 1.654
C -0.691 0.566 0.885
C -2.057 0.828 1.004
C -2.973 0.073 0.284
C -2.537 -0.933 -0.566
C -1.170 -1.191 -0.705
C -0.730 -2.249 -1.624
C 0.404 -2.272 -2.337
C 1.451 -1.211 -2.400
F 1.991 -1.208 -3.682
C -0.251 -0.452 0.042
H 1.529 2.767 3.289
H 2.402 3.348 1.862
H 3.109 2.078 2.854
H -0.251 1.997 2.283
H -2.400 1.613 1.666
H -4.028 0.276 0.388
H -3.252 -1.516 -1.131
H -1.414 -3.082 -1.743
H 0.601 -3.126 -2.972
H 2.273 -1.396 -1.706
H 1.048 -0.219 -2.205
H 0.801 -0.673 0.002

1884 meV higher:
26
positions
C 2.229 2.513 2.438
C 1.538 1.450 1.561
O 2.192 0.711 0.816
N 0.221 1.330 1.622
C -0.700 0.526 0.905
C -2.050 0.829 1.082
C -3.019 0.111 0.251
C -2.519 -0.977 -0.589
C -1.118 -1.187 -0.699
C -0.730 -2.277 -1.613
C 0.403 -2.266 -2.343
C 1.486 -1.187 -2.422
F 2.011 -1.318 -3.655
C -0.319 -0.449 0.001
H 1.555 2.748 3.266
H 2.405 3.342 1.857
H 3.111 2.097 2.763
H -0.226 1.984 2.333
H -2.364 1.607 1.651
H -3.955 0.254 0.423
H -3.209 -1.550 -1.045
H -1.446 -3.137 -1.820
H 0.600 -3.115 -2.911
H 2.327 -1.356 -1.779
H 1.087 -0.237 -2.161
H 0.795 -0.696 -0.024

O=[N+]([O-])/C=C\[C@@H](O)Cl

177 meV higher:
12
positions
O -0.883 -3.041 -0.161
N -0.533 -1.863 -0.410
O -0.586 -1.318 -1.492
C 0.063 -1.225 0.675
C 0.325 0.096 0.728
C 0.115 1.177 -0.272
O -0.237 2.310 0.386
Cl 1.685 1.376 -1.159
H 0.225 -1.865 1.517
H 0.727 0.504 1.677
H -0.566 0.843 -1.086
H -0.415 2.977 -0.280

Relaxed:
12
positions
O -0.875 -3.038 -0.217
N -0.511 -1.890 -0.432
O -0.592 -1.316 -1.510
C 0.057 -1.190 0.708
C 0.326 0.111 0.742
C 0.131 1.152 -0.306
O -0.232 2.312 0.355
Cl 1.718 1.361 -1.157
H 0.216 -1.856 1.538
H 0.741 0.498 1.664
H -0.562 0.862 -1.085
H -0.418 2.991 -0.298

CS[C@@](O)(C#N)CC#N

1179 meV higher:
15
positions
C 0.421 -2.415 0.250
S -0.884 -1.043 0.260
C 0.139 0.436 -0.225
O 1.133 0.626 0.911
C 1.023 0.118 -1.263
N 1.572 -0.089 -2.332
C -0.765 1.612 -0.509
C -1.495 2.022 0.760
N -2.061 2.220 1.686
H 0.846 -2.530 -0.663
H 1.157 -2.077 1.005
H -0.105 -3.276 0.662
H 0.534 0.724 1.658
H -1.471 1.214 -1.276
H -0.145 2.403 -0.819

Relaxed:
15
positions
C 0.420 -2.337 0.273
S -0.866 -1.078 0.195
C 0.173 0.373 -0.165
O 1.078 0.669 0.863
C 0.978 0.107 -1.367
N 1.577 -0.123 -2.330
C -0.758 1.567 -0.461
C -1.504 1.940 0.738
N -2.051 2.222 1.716
H 0.854 -2.504 -0.709
H 1.187 -2.050 0.987
H -0.072 -3.244 0.615
H 0.571 0.728 1.682
H -1.446 1.319 -1.268
H -0.142 2.411 -0.769

C=CCNC(=O)Cc1ccc(N)cc1

2218 meV higher:
28
positions
C -3.478 0.460 -2.754
C -3.142 1.003 -1.461
C -2.936 0.062 -0.254
N -1.664 0.272 0.316
C -1.390 1.158 1.233
O -2.212 1.879 1.691
C 0.021 1.346 1.753
C 1.063 0.471 1.128
C 1.689 0.828 -0.077
C 2.628 -0.105 -0.662
C 2.911 -1.415 -0.154
N 3.756 -2.226 -0.797
C 2.206 -1.702 1.069
C 1.387 -0.923 1.739
H -3.530 -0.567 -2.900
H -3.571 1.109 -3.514
H -2.980 1.976 -1.287
H -3.108 -0.973 -0.507
H -3.665 0.407 0.573
H -0.817 -0.189 -0.050
H 0.398 2.419 1.658
H 0.038 1.201 2.825
H 1.475 1.748 -0.468
H 3.094 0.209 -1.641
H 4.182 -2.902 -0.176
H 4.417 -1.839 -1.406
H 2.471 -2.647 1.440
H 0.879 -1.141 2.582

Relaxed:
28
positions
C -3.436 0.476 -2.661
C -3.131 0.960 -1.459
C -2.938 0.105 -0.245
N -1.619 0.269 0.336
C -1.381 1.197 1.294
O -2.259 1.890 1.780
C 0.065 1.331 1.762
C 1.066 0.417 1.118
C 1.707 0.771 -0.070
C 2.597 -0.092 -0.697
C 2.877 -1.343 -0.146
N 3.725 -2.237 -0.800
C 2.243 -1.704 1.045
C 1.353 -0.836 1.661
H -3.560 -0.588 -2.820
H -3.576 1.124 -3.514
H -3.009 2.027 -1.309
H -3.083 -0.946 -0.496
H -3.653 0.382 0.528
H -0.831 -0.189 -0.087
H 0.332 2.376 1.600
H 0.043 1.185 2.841
H 1.508 1.739 -0.514
H 3.079 0.206 -1.619
H 4.158 -2.915 -0.196
H 4.402 -1.800 -1.403
H 2.448 -2.671 1.487
H 0.873 -1.136 2.583

Cc1ccc(-c2ccc(OC(F)(F)F)s2)cc1

1545 meV higher:
26
positions
C 4.164 1.691 2.057
C 2.907 1.106 1.477
C 2.737 0.975 0.102
C 1.577 0.426 -0.431
C 0.543 -0.010 0.399
C -0.697 -0.571 -0.149
C -1.814 -0.993 0.525
C -2.848 -1.475 -0.321
C -2.486 -1.398 -1.628
O -3.216 -1.834 -2.715
C -3.962 -0.817 -3.039
F -3.467 0.163 -3.675
F -4.680 -1.517 -4.263
F -5.007 -0.552 -2.367
S -0.904 -0.761 -1.856
C 0.715 0.115 1.782
C 1.875 0.663 2.305
H 3.941 2.316 2.921
H 4.844 0.905 2.386
H 4.687 2.299 1.321
H 3.518 1.314 -0.567
H 1.480 0.348 -1.506
H -1.904 -0.960 1.600
H -3.799 -1.858 0.009
H -0.064 -0.213 2.456
H 1.978 0.754 3.379

Relaxed:
26
positions
C 4.164 1.691 2.057
C 2.907 1.106 1.477
C 2.737 0.975 0.102
C 1.577 0.426 -0.431
C 0.543 -0.010 0.399
C -0.697 -0.571 -0.149
C -1.814 -0.993 0.525
C -2.848 -1.475 -0.321
C -2.486 -1.398 -1.628
O -3.216 -1.834 -2.715
C -4.082 -0.934 -3.243
F -3.467 0.163 -3.675
F -4.680 -1.517 -4.263
F -5.007 -0.552 -2.367
S -0.904 -0.761 -1.856
C 0.715 0.115 1.782
C 1.875 0.663 2.305
H 3.941 2.316 2.921
H 4.844 0.905 2.386
H 4.687 2.299 1.321
H 3.518 1.314 -0.567
H 1.480 0.348 -1.506
H -1.904 -0.960 1.600
H -3.799 -1.858 0.009
H -0.064 -0.213 2.456
H 1.978 0.754 3.379

CC(=O)CN(C)C(=O)C[C@@H]1CO1

10329 meV higher:
25
positions
C -1.094 1.751 1.972
C -0.024 0.756 1.404
O 0.435 -0.246 1.957
C 0.622 1.207 0.034
N 1.484 0.224 -0.363
C 2.724 0.493 0.058
C 1.095 -0.807 -1.219
O 2.210 -1.581 -1.341
C -0.243 -1.066 -1.652
C -1.221 -1.707 -0.447
C -2.445 -1.570 -0.820
O -2.079 -0.514 -0.148
H -1.757 1.664 1.472
H -0.599 2.603 2.169
H -1.259 1.412 3.050
H -0.487 1.227 -0.539
H 0.799 2.166 0.133
H 3.538 0.128 -0.581
H 3.149 1.710 0.089
H 2.794 0.327 0.927
H -0.573 -0.377 -2.284
H -0.060 -2.025 -2.334
H -0.745 -2.061 0.225
H -2.963 -2.441 -0.202
H -2.966 -1.241 -1.703

Relaxed:
25
positions
C -1.032 1.694 2.074
C -0.024 0.783 1.432
O 0.412 -0.208 1.969
C 0.424 1.181 0.027
N 1.476 0.353 -0.498
C 2.803 0.585 0.049
C 1.247 -0.843 -1.115
O 2.142 -1.648 -1.314
C -0.160 -1.143 -1.610
C -1.131 -1.535 -0.526
C -2.558 -1.636 -0.818
O -2.047 -0.521 -0.079
H -1.914 1.756 1.438
H -0.618 2.698 2.175
H -1.307 1.309 3.050
H -0.459 1.155 -0.610
H 0.766 2.218 0.053
H 3.527 0.052 -0.557
H 3.010 1.654 0.021
H 2.870 0.227 1.077
H -0.582 -0.308 -2.171
H -0.036 -1.984 -2.289
H -0.730 -2.135 0.282
H -3.177 -2.314 -0.246
H -2.907 -1.394 -1.814